Deprotonation enthalpies of C=Cc1ccc(S)c(C=C)c1, computed (gas phase, 298.15 K, ±2 kJ/mol)

| ion formed | atom | deprotonation enthalpy (kJ/mol) |
| --- | --- | --- |
| C=Cc1ccc([S-])c(C=C)c1 | S | 1394.6 |